Bond dissociation enthalpy by substituent (calculated, gas phase, 298.15 K, ±0.02 eV)

substituent: molecule | product | bond dissociation enthalpy (eV)
methylsulfonyl: CS(=O)(=O)CCCC(N)=O | CS(=O)(=O)[CH]CCC(N)=O + [H] | 4.357
4-nitrophenyl: NC(=O)CCCc1ccc([N+](=O)[O-])cc1 | NC(=O)CC[CH]c1ccc([N+](=O)[O-])cc1 + [H] | 3.844
methoxycarbonyl: COC(=O)CCCC(N)=O | COC(=O)[CH]CCC(N)=O + [H] | 4.133
vinyl: C=CCCCC(N)=O | C=C[CH]CCC(N)=O + [H] | 3.722
dihydroxyboryl: NC(=O)CCCB(O)O | NC(=O)CC[CH]B(O)O + [H] | 4.195
methyl: CCCCC(N)=O | C[CH]CCC(N)=O + [H] | 4.298
4-methoxyphenyl: COc1ccc(CCCC(N)=O)cc1 | COc1ccc([CH]CCC(N)=O)cc1 + [H] | 3.839
chloro: NC(=O)CCCCl | NC(=O)CC[CH]Cl + [H] | 4.257
acetoxy: CC(=O)OCCCC(N)=O | CC(=O)O[CH]CCC(N)=O + [H] | 4.338
tert-butyl: CC(C)(C)CCCC(N)=O | CC(C)(C)[CH]CCC(N)=O + [H] | 4.300
cyano: N#CCCCC(N)=O | N#C[CH]CCC(N)=O + [H] | 4.074
amino: NCCCC(N)=O | N[CH]CCC(N)=O + [H] | 4.031

mercapto: COC(=O)C(S)NC(=O)c1ccccc1 | COC(=O)C(S)NC(=O)c1c[c]ccc1 + [H] | 4.895
dimethylamino: COC(=O)C(NC(=O)c1ccccc1)N(C)C | COC(=O)C(NC(=O)c1c[c]ccc1)N(C)C + [H] | 4.902
ethyl: CCC(NC(=O)c1ccccc1)C(=O)OC | CCC(NC(=O)c1c[c]ccc1)C(=O)OC + [H] | 4.889
acetyl: COC(=O)C(NC(=O)c1ccccc1)C(C)=O | COC(=O)C(NC(=O)c1c[c]ccc1)C(C)=O + [H] | 4.897
methylsulfonyl: COC(=O)C(NC(=O)c1ccccc1)S(C)(=O)=O | COC(=O)C(NC(=O)c1c[c]ccc1)S(C)(=O)=O + [H] | 4.902
chloro: COC(=O)C(Cl)NC(=O)c1ccccc1 | COC(=O)C(Cl)NC(=O)c1c[c]ccc1 + [H] | 4.899
acetoxy: COC(=O)C(NC(=O)c1ccccc1)OC(C)=O | COC(=O)C(NC(=O)c1c[c]ccc1)OC(C)=O + [H] | 4.896
cyclopropyl: COC(=O)C(NC(=O)c1ccccc1)C1CC1 | COC(=O)C(NC(=O)c1c[c]ccc1)C1CC1 + [H] | 4.890
methylthio: COC(=O)C(NC(=O)c1ccccc1)SC | COC(=O)C(NC(=O)c1c[c]ccc1)SC + [H] | 4.902
ethynyl: C#CC(NC(=O)c1ccccc1)C(=O)OC | C#CC(NC(=O)c1c[c]ccc1)C(=O)OC + [H] | 4.897
tert-butyl: COC(=O)C(NC(=O)c1ccccc1)C(C)(C)C | COC(=O)C(NC(=O)c1c[c]ccc1)C(C)(C)C + [H] | 4.890
methyl: COC(=O)C(C)NC(=O)c1ccccc1 | COC(=O)C(C)NC(=O)c1c[c]ccc1 + [H] | 4.885

nitro: O=C(CO[N+](=O)[O-])C[N+](=O)[O-] | O=[C]C[N+](=O)[O-] + [CH2]O[N+](=O)[O-] | 3.538
methylsulfonyl: CS(=O)(=O)CC(=O)CO[N+](=O)[O-] | CS(=O)(=O)C[C]=O + [CH2]O[N+](=O)[O-] | 3.657
methoxy: COCC(=O)CO[N+](=O)[O-] | COC[C]=O + [CH2]O[N+](=O)[O-] | 3.554
benzyl: O=C(CCc1ccccc1)CO[N+](=O)[O-] | O=[C]CCc1ccccc1 + [CH2]O[N+](=O)[O-] | 3.554
ethynyl: C#CCC(=O)CO[N+](=O)[O-] | C#CC[C]=O + [CH2]O[N+](=O)[O-] | 3.586
H: CC(=O)CO[N+](=O)[O-] | C[C]=O + [CH2]O[N+](=O)[O-] | 3.521
cyano: N#CCC(=O)CO[N+](=O)[O-] | N#CC[C]=O + [CH2]O[N+](=O)[O-] | 3.586
hydroxy: O=C(CO)CO[N+](=O)[O-] | O=[C]CO + [CH2]O[N+](=O)[O-] | 3.584